**Enthalpies of isomers, computed (isolated molecules, 298.15 K, ±0.2 kcal/mol)**

C9H7NO2

isomer: ΔH relative to the lowest isomer listed (kcal/mol)
C#CCC(=O)/N=C/c1ccco1: 0.0
C#CCC(=O)/N=C\c1ccco1: 0.8

C8H12O3S

CS[C@@H](O)[C@H](O)Cc1ccco1: 0.0
CS[C@@H](O)[C@@H](O)Cc1ccco1: 1.2

C9H20ClN5

CN[C@@]12C[C@](Cl)(NN)N[C@@H]1[C@@H](C(C)C)N2: 0.0
CN[C@@]12C[C@@](Cl)(NN)N[C@@H]1[C@@H](C(C)C)N2: 2.2
CN[C@@]12C[C@](Cl)(NN)N[C@@H]1[C@H](C(C)C)N2: 2.6
CN[C@@]12C[C@@](Cl)(NN)N[C@H]1[C@H](C(C)C)N2: 33.6

C11H14

C#CC[C@@H]1CCC=C[C@H]1C=C: 0.0
C#CC[C@@H]1CCC=C[C@@H]1C=C: 0.7

C14H23ClF3NO2

C[C@@H]1[C@@H](COC(F)(F)F)C[C@@H]2CC[C@H](C)[C@]2(NO)C[C@@H]1Cl: 0.0
C[C@@H]1[C@@H](COC(F)(F)F)C[C@@H]2CC[C@@H](C)[C@@]2(NO)C[C@@H]1Cl: 1.0
C[C@@H]1[C@@H](COC(F)(F)F)C[C@@H]2CC[C@@H](C)[C@]2(NO)C[C@H]1Cl: 2.0
C[C@@H]1[C@@H](COC(F)(F)F)C[C@@H]2CC[C@H](C)[C@@]2(NO)C[C@H]1Cl: 2.8

C6H11ClS

S[C@@H]1CCC[C@@H](Cl)C1: 0.0
S[C@@H]1CCC[C@H](Cl)C1: 0.0

C10H15F

CC(C)(C)/C=C/C=C/C=C\F: 0.0
CC(C)(C)/C=C/C=C/C=C/F: 0.5
CC(C)(C)/C=C/C=C\C=C/F: 1.3
CC(C)(C)/C=C/C=C\C=C\F: 1.7

C3H8OSSi

CC(=O)SC[SiH3]: 0.0
O=C(C[SiH3])CS: 6.3
O/C(=C\S)C[SiH3]: 12.7
COC(=S)C[SiH3]: 14.0
CC(=S)OC[SiH3]: 17.8
CS[C@@H]1O[C@H]1[SiH3]: 39.3